Bond lengths and angles, computed (gas phase, atoms numbered as in the SMILES, hydrogens last)

C[S@@](=O)COC(=O)OCCO:

bond,length (Å)
C1-S2,1.792
S2=O3,1.489
S2-C4,1.831
C4-O5,1.403
O5-C6,1.362
C6=O7,1.198
C6-O8,1.318
O8-C9,1.443
C9-C10,1.517
C10-O11,1.408
C1-H12,1.087
C1-H13,1.087
C1-H14,1.089
C4-H15,1.087
C4-H16,1.088
C9-H17,1.085
C9-H18,1.089
C10-H19,1.091
C10-H20,1.090
O11-H21,0.965

angle,value (degrees)
C1-S2-O3,105.9
C1-S2-C4,96.2
O3-S2-C4,104.9
S2-C4-O5,108.0
C4-O5-C6,113.6
O5-C6-O7,124.8
O5-C6-O8,107.2
O7-C6-O8,128.0
C6-O8-C9,115.0
O8-C9-C10,111.0
C9-C10-O11,112.0

C[S@@](=O)COC(=O)OCCl:

bond,length (Å)
C1-S2,1.794
S2=O3,1.480
S2-C4,1.823
C4-O5,1.420
O5-C6,1.339
C6=O7,1.195
C6-O8,1.342
O8-C9,1.408
C9-Cl10,1.772
C1-H11,1.089
C1-H12,1.089
C1-H13,1.087
C4-H14,1.087
C4-H15,1.086
C9-H16,1.083
C9-H17,1.081

angle,value (degrees)
C1-S2-O3,107.3
C1-S2-C4,95.4
O3-S2-C4,104.5
S2-C4-O5,110.5
C4-O5-C6,115.0
O5-C6-O7,126.7
O5-C6-O8,106.8
O7-C6-O8,126.5
C6-O8-C9,114.5
O8-C9-Cl10,111.0

C[S@@](=O)COC(=O)OCc1ccc(N)cc1:

bond,length (Å)
C1-S2,1.794
S2=O3,1.479
S2-C4,1.823
C4-O5,1.415
O5-C6,1.343
C6=O7,1.203
C6-O8,1.325
O8-C9,1.453
C9-C10,1.496
C10:C11,1.395
C11:C12,1.385
C12:C13,1.399
C13-N14,1.392
C13:C15,1.396
C15:C16,1.388
C16:C10,1.393
C1-H17,1.087
C1-H18,1.089
C1-H19,1.088
C4-H20,1.087
C4-H21,1.089
C9-H22,1.086
C9-H23,1.087
C11-H24,1.082
C12-H25,1.082
N14-H26,1.006
N14-H27,1.006
C15-H28,1.083
C16-H29,1.081

angle,value (degrees)
C1-S2-O3,106.9
C1-S2-C4,97.6
O3-S2-C4,107.9
S2-C4-O5,113.7
C4-O5-C6,115.3
O5-C6-O7,125.7
O5-C6-O8,107.7
O7-C6-O8,126.7
C6-O8-C9,114.0
O8-C9-C10,110.4
C9-C10-C11,120.2
C9-C10-C16,121.3
C11-C10-C16,118.4
C10-C11-C12,121.0

CSCOC(=O)OCC(C)C:

bond,length (Å)
C1-S2,1.803
S2-C3,1.788
C3-O4,1.430
O4-C5,1.341
C5=O6,1.202
C5-O7,1.328
O7-C8,1.440
C8-C9,1.517
C9-C10,1.523
C9-C11,1.522
C1-H12,1.088
C1-H13,1.087
C1-H14,1.087
C3-H15,1.086
C3-H16,1.086
C8-H17,1.089
C8-H18,1.088
C9-H19,1.092
C10-H20,1.090
C10-H21,1.092
C10-H22,1.089
C11-H23,1.089
C11-H24,1.089
C11-H25,1.092

angle,value (degrees)
C1-S2-C3,98.4
S2-C3-O4,112.8
C3-O4-C5,114.3
O4-C5-O6,125.7
O4-C5-O7,107.6
O6-C5-O7,126.7
C5-O7-C8,114.7
O7-C8-C9,112.1
C8-C9-C10,108.5
C8-C9-C11,111.3
C10-C9-C11,111.3